Bond dissociation enthalpy by substituent, calculated (isolated molecules, 298.15 K, ±0.4 kcal/mol):

substituent: molecule; product; bond dissociation enthalpy (kcal/mol)
H: C=CNC(N)=O; C=CNC([NH])=O + [H]; 107.2
methylsulfonyl: C=CNC(=O)NS(C)(=O)=O; C=CNC(=O)[N]S(C)(=O)=O + [H]; 111.0
carboxymethyl: C=CNC(=O)NCC(=O)O; C=CNC(=O)[N]CC(=O)O + [H]; 104.6
cyano: C=CNC(=O)NC#N; C=CNC(=O)[N]C#N + [H]; 99.4
4-fluorophenyl: C=CNC(=O)Nc1ccc(F)cc1; C=CNC(=O)[N]c1ccc(F)cc1 + [H]; 90.1